# Computed conformers (gas phase, atoms numbered as in the SMILES, hydrogens last, ±0.004 eV)

## C[P@](CF)O[C@@]1(C)COCC[C@@]1(Cl)C(F)(F)F

conformer,shape,energy above the lowest (eV)
1,C1-P2-C3-F4 179°; C1-P2-O5-C6 -136°; P2-O5-C6-C7 -64°; C11-C12-C14-F15 -179°; O5 on C6 axial; C7 on C6 equatorial; Cl13 on C12 axial; C14 on C12 equatorial,0.000
2,C1-P2-C3-F4 -44°; C1-P2-O5-C6 -125°; P2-O5-C6-C7 -65°; C11-C12-C14-F15 59°; O5 on C6 axial; C7 on C6 equatorial; Cl13 on C12 axial; C14 on C12 equatorial,0.013
3,C1-P2-C3-F4 68°; C1-P2-O5-C6 -125°; P2-O5-C6-C7 -65°; C11-C12-C14-F15 59°; O5 on C6 axial; C7 on C6 equatorial; Cl13 on C12 axial; C14 on C12 equatorial,0.039

## C[P@](CF)c1cc(S(=O)(=O)N[C@H]2C[C@H]3CCC[C@@H]3CN2)c(N)s1

conformer,shape,energy above the lowest (eV)
1,C1-P2-C3-F4 -48°; C1-P2-C5-C6 21°; C6-C7-S8-O9 -25°; C7-S8-N11-C12 -60°; S8-N11-C12-C13 99°; N11 on C12 equatorial; C15 on C14 equatorial; C17 on C18 equatorial; hydrogen bond N22-H···O10 2.07 Å,0.000
2,C1-P2-C3-F4 -47°; C1-P2-C5-C6 -127°; C6-C7-S8-O9 -48°; C7-S8-N11-C12 86°; S8-N11-C12-C13 -56°; N11 on C12 equatorial; C15 on C14 equatorial; C17 on C18 equatorial; hydrogen bond N20-H···O10 2.30 Å; hydrogen bond N22-H···O10 2.01 Å,0.039
3,C1-P2-C3-F4 76°; C1-P2-C5-C6 21°; C6-C7-S8-O9 -25°; C7-S8-N11-C12 -59°; S8-N11-C12-C13 99°; N11 on C12 equatorial; C15 on C14 equatorial; C17 on C18 equatorial; hydrogen bond N22-H···O10 2.08 Å,0.085
4,C1-P2-C3-F4 -48°; C1-P2-C5-C6 34°; C6-C7-S8-O9 -50°; C7-S8-N11-C12 85°; S8-N11-C12-C13 -56°; N11 on C12 equatorial; C15 on C14 equatorial; C17 on C18 equatorial; hydrogen bond N20-H···O10 2.29 Å; hydrogen bond N22-H···O10 2.00 Å,0.103
5,C1-P2-C3-F4 -179°; C1-P2-C5-C6 11°; C6-C7-S8-O9 33°; C7-S8-N11-C12 -56°; S8-N11-C12-C13 99°; N11 on C12 equatorial; C15 on C14 equatorial; C17 on C18 equatorial; hydrogen bond N22-H···O10 2.03 Å,0.131

## C[P@](CF)c1ccccc1C[C@@H](O)F

conformer,shape,energy above the lowest (eV)
1,C1-P2-C3-F4 -48°; C1-P2-C5-C6 34°; C9-C10-C11-C12 87°; C10-C11-C12-O13 -54°; C11-C12-O13-H27 46°,0.000
2,C1-P2-C3-F4 -45°; C1-P2-C5-C6 107°; C9-C10-C11-C12 -77°; C10-C11-C12-O13 77°; C11-C12-O13-H27 -170°,0.109
3,C1-P2-C3-F4 73°; C1-P2-C5-C6 4°; C9-C10-C11-C12 -91°; C10-C11-C12-O13 67°; C11-C12-O13-H27 -170°,0.109
4,C1-P2-C3-F4 -46°; C1-P2-C5-C6 45°; C9-C10-C11-C12 -100°; C10-C11-C12-O13 59°; C11-C12-O13-H27 47°,0.113
5,C1-P2-C3-F4 77°; C1-P2-C5-C6 53°; C9-C10-C11-C12 -83°; C10-C11-C12-O13 -49°; C11-C12-O13-H27 50°,0.116

## C[P@](CF)c1ccccc1NN

conformer,shape,energy above the lowest (eV)
1,C1-P2-C3-F4 -49°; C1-P2-C5-C6 3°; C9-C10-N11-N12 -21°; C10-N11-N12-H23 83°,0.000
2,C1-P2-C3-F4 77°; C1-P2-C5-C6 1°; C9-C10-N11-N12 -22°; C10-N11-N12-H23 -34°,0.036
3,C1-P2-C3-F4 78°; C1-P2-C5-C6 1°; C9-C10-N11-N12 -20°; C10-N11-N12-H23 -91°,0.052
4,C1-P2-C3-F4 -45°; C1-P2-C5-C6 -131°; C9-C10-N11-N12 -17°; C10-N11-N12-H23 -95°,0.062
5,C1-P2-C3-F4 175°; C1-P2-C5-C6 -5°; C9-C10-N11-N12 14°; C10-N11-N12-H23 -78°,0.119